# Conformers, calculated (isolated molecules, atoms numbered as in the SMILES, hydrogens last, ±0.4 kJ/mol)

## O=C(O)[C@]12CC[C@](NCc3cncnn3)(C(F)F)[C@H]1N[C@H](O)C2

conformer: shape | ΔE (kJ/mol)
1: O1-C2-O3-H24 0°; O1-C2-C4-C5 165°; C6-C7-N8-C9 -47°; C7-N8-C9-C10 75°; N8-C9-C10-C11 57°; hydrogen bond N8-H···N20 2.11 Å; hydrogen bond O22-H···O1 1.93 Å | 0.00
2: O1-C2-O3-H24 0°; O1-C2-C4-C5 -150°; C6-C7-N8-C9 -169°; C7-N8-C9-C10 90°; N8-C9-C10-C11 -135°; hydrogen bond O22-H···O1 1.91 Å | 5.00
3: O1-C2-O3-H24 -1°; O1-C2-C4-C5 -98°; C6-C7-N8-C9 -62°; C7-N8-C9-C10 166°; N8-C9-C10-C11 -67° | 9.22
4: O1-C2-O3-H24 1°; O1-C2-C4-C5 107°; C6-C7-N8-C9 -47°; C7-N8-C9-C10 75°; N8-C9-C10-C11 -134°; hydrogen bond N8-H···N20 2.10 Å | 9.57
5: O1-C2-O3-H24 -179°; O1-C2-C4-C5 2°; C6-C7-N8-C9 -38°; C7-N8-C9-C10 87°; N8-C9-C10-C11 -139°; hydrogen bond O3-H···O22 1.76 Å | 10.74

## O=C(O)[C@]12CC[C@](NCc3cncnn3)(C(F)F)[C@H]1N[C@@H](O)C2

1: O1-C2-O3-H24 0°; O1-C2-C4-C5 -11°; C6-C7-N8-C9 -50°; C7-N8-C9-C10 -87°; N8-C9-C10-C11 -52°; hydrogen bond N8-H···N20 2.13 Å | 0.00
2: O1-C2-O3-H24 -1°; O1-C2-C4-C5 -144°; C6-C7-N8-C9 -168°; C7-N8-C9-C10 -172°; N8-C9-C10-C11 89° | 2.37
3: O1-C2-O3-H24 0°; O1-C2-C4-C5 -139°; C6-C7-N8-C9 -164°; C7-N8-C9-C10 -164°; N8-C9-C10-C11 21° | 4.40
4: O1-C2-O3-H24 1°; O1-C2-C4-C5 152°; C6-C7-N8-C9 -30°; C7-N8-C9-C10 -171°; N8-C9-C10-C11 46°; hydrogen bond N8-H···N20 2.12 Å | 4.45

## O=C(O)[C@]12CC[C@](NCc3cncnn3)(C(F)F)[C@@H]1N[C@@H](O)C2

1: O1-C2-O3-H24 172°; O1-C2-C4-C5 -26°; C6-C7-N8-C9 165°; C7-N8-C9-C10 -81°; N8-C9-C10-C11 -72°; hydrogen bond O3-H···N20 1.74 Å; hydrogen bond N20-H···N15 2.19 Å; hydrogen bond O22-H···N14 2.29 Å | 0.00
2: O1-C2-O3-H24 -1°; O1-C2-C4-C5 0°; C6-C7-N8-C9 177°; C7-N8-C9-C10 -168°; N8-C9-C10-C11 110° | 3.46
3: O1-C2-O3-H24 169°; O1-C2-C4-C5 -26°; C6-C7-N8-C9 169°; C7-N8-C9-C10 -90°; N8-C9-C10-C11 -54°; hydrogen bond O3-H···N20 1.80 Å | 4.64
4: O1-C2-O3-H24 175°; O1-C2-C4-C5 -30°; C6-C7-N8-C9 179°; C7-N8-C9-C10 94°; N8-C9-C10-C11 -136°; hydrogen bond O3-H···N20 1.73 Å | 11.51
5: O1-C2-O3-H24 2°; O1-C2-C4-C5 175°; C6-C7-N8-C9 65°; C7-N8-C9-C10 -163°; N8-C9-C10-C11 42° | 12.90

## O=C(O)[C@]12CC[C@H]1CC[C@H](F)CS2

1: O1-C2-O3-H14 2°; O1-C2-C4-C5 139° | 0.00
2: O1-C2-O3-H14 3°; O1-C2-C4-C5 140° | 3.39
3: O1-C2-O3-H14 173°; O1-C2-C4-C5 93° | 4.80
4: O1-C2-O3-H14 -1°; O1-C2-C4-C5 -29° | 6.36
5: O1-C2-O3-H14 2°; O1-C2-C4-C5 144° | 6.37

## O=C(O)[C@]12CC[C@H]1CC[C@@H](F)CS2

1: O1-C2-O3-H14 2°; O1-C2-C4-C5 141° | 0.00
2: O1-C2-O3-H14 172°; O1-C2-C4-C5 98° | 4.44
3: O1-C2-O3-H14 2°; O1-C2-C4-C5 144° | 4.64
4: O1-C2-O3-H14 -1°; O1-C2-C4-C5 -27° | 7.79

## O=C(O)[C@]12CC[C@@H]1CC[C@H](F)CS2

1: O1-C2-O3-H14 177°; O1-C2-C4-C5 75° | 0.00
2: O1-C2-O3-H14 2°; O1-C2-C4-C5 145° | 0.42
3: O1-C2-O3-H14 -2°; O1-C2-C4-C5 -5° | 4.38
4: O1-C2-O3-H14 2°; O1-C2-C4-C5 68° | 16.73